# Calculated enthalpies of homolysis (isolated molecules, 298.15 K, ±0.5 kcal/mol)

## COC(C)OS(C)(=O)=O

bond: radicals formed; enthalpy of homolysis (kcal/mol)
- C-O: [CH3] + CC([O])OS(C)(=O)=O; 83.6
- C-O: C[O] + C[CH]OS(C)(=O)=O; 91.9
- C-C: CO[CH]OS(C)(=O)=O + [CH3]; 93.2
- C-O: C[CH]OC + CS([O])(=O)=O; 91.3
- O-S: COC(C)[O] + C[S](=O)=O; 80.5
- C-S: COC(C)O[S](=O)=O + [CH3]; 79.0
- C-H: [CH2]OC(C)OS(C)(=O)=O + [H]; 98.2
- C-H: CO[C](C)OS(C)(=O)=O + [H]; 98.1
- C-H: [CH2]C(OC)OS(C)(=O)=O + [H]; 104.1
- C-H: [CH2]S(=O)(=O)OC(C)OC + [H]; 105.3

## COc1ccc(C(C)OS(C)(=O)=O)cc1

- C-O: [CH3] + CC(OS(C)(=O)=O)c1ccc([O])cc1; 66.4
- C-O: C[O] + CC(OS(C)(=O)=O)c1cc[c]cc1; 102.6
- C-C: COc1cc[c]cc1 + C[CH]OS(C)(=O)=O; 104.4
- C-C: COc1ccc([CH]OS(C)(=O)=O)cc1 + [CH3]; 82.1
- C-O: C[CH]c1ccc(OC)cc1 + CS([O])(=O)=O; 78.9
- O-S: COc1ccc(C(C)[O])cc1 + C[S](=O)=O; 84.3
- C-S: COc1ccc(C(C)O[S](=O)=O)cc1 + [CH3]; 78.7
- C-H: [CH2]Oc1ccc(C(C)OS(C)(=O)=O)cc1 + [H]; 98.0
- C-H: COc1[c]cc(C(C)OS(C)(=O)=O)cc1 + [H]; 112.9
- C-H: COc1c[c]c(C(C)OS(C)(=O)=O)cc1 + [H]; 112.7
- C-H: COc1ccc([C](C)OS(C)(=O)=O)cc1 + [H]; 89.3
- C-H: [CH2]C(OS(C)(=O)=O)c1ccc(OC)cc1 + [H]; 103.3
- C-H: [CH2]S(=O)(=O)OC(C)c1ccc(OC)cc1 + [H]; 104.6